Calculated bond dissociation enthalpies (isolated molecules, 298.15 K, ±0.5 kcal/mol)

CC(C)(C)C1CCC([N+](=O)[O-])C1:

bond: radicals formed, bond dissociation enthalpy (kcal/mol)
- C-C: [CH3] (methyl radical) + C[C](C)C1CCC([N+](=O)[O-])C1, 86.8
- C-C: C[C](C)C (tert-butyl radical) + O=[N+]([O-])C1C[CH]CC1, 83.2
- C-H: [CH2]C(C)(C)C1CCC([N+](=O)[O-])C1 + [H] (hydrogen atom), 101.6
- C-H: CC(C)(C)[C]1CCC([N+](=O)[O-])C1 + [H] (hydrogen atom), 94.5
- C-H: CC(C)(C)C1[CH]CC([N+](=O)[O-])C1 + [H] (hydrogen atom), 96.9
- C-H: CC(C)(C)C1C[CH]C([N+](=O)[O-])C1 + [H] (hydrogen atom), 97.8
- C-H: CC(C)(C)C1CC[C]([N+](=O)[O-])C1 + [H] (hydrogen atom), 91.6
- C-H: CC(C)(C)C1[CH]C([N+](=O)[O-])CC1 + [H] (hydrogen atom), 96.0
- C-N: CC(C)(C)C1C[CH]CC1 + O=[N+][O-], 61.0

CC(C)(C)C1CCC([Si](C)(C)C)C1:

- C-C: [CH3] (methyl radical) + C[C](C)C1CCC([Si](C)(C)C)C1, 86.6
- C-C: C[C](C)C (tert-butyl radical) + C[Si](C)(C)C1C[CH]CC1, 82.0
- C-Si: CC(C)(C)C1C[CH]CC1 + C[Si](C)C, 85.4
- C-Si: C[Si](C)C1CCC(C(C)(C)C)C1 + [CH3] (methyl radical), 92.8
- C-H: [CH2]C(C)(C)C1CCC([Si](C)(C)C)C1 + [H] (hydrogen atom), 101.6
- C-H: CC(C)(C)[C]1CCC([Si](C)(C)C)C1 + [H] (hydrogen atom), 94.4
- C-H: CC(C)(C)C1[CH]CC([Si](C)(C)C)C1 + [H] (hydrogen atom), 95.8
- C-H: CC(C)(C)C1C[CH]C([Si](C)(C)C)C1 + [H] (hydrogen atom), 94.7
- C-H: CC(C)(C)C1CC[C]([Si](C)(C)C)C1 + [H] (hydrogen atom), 91.9
- C-H: [CH2][Si](C)(C)C1CCC(C(C)(C)C)C1 + [H] (hydrogen atom), 101.2
- C-H: CC(C)(C)C1[CH]C([Si](C)(C)C)CC1 + [H] (hydrogen atom), 94.5

CC(C)(C)C1CCC(c2ccncc2)C1:

- C-C: [CH3] (methyl radical) + C[C](C)C1CCC(c2ccncc2)C1, 86.8
- C-C: C[C](C)C (tert-butyl radical) + [CH]1CCC(c2ccncc2)C1, 82.2
- C-C: CC(C)(C)C1C[CH]CC1 + [c]1ccncc1, 99.8
- C-H: [CH2]C(C)(C)C1CCC(c2ccncc2)C1 + [H] (hydrogen atom), 101.5
- C-H: CC(C)(C)[C]1CCC(c2ccncc2)C1 + [H] (hydrogen atom), 94.4
- C-H: CC(C)(C)C1[CH]CC(c2ccncc2)C1 + [H] (hydrogen atom), 95.9
- C-H: CC(C)(C)C1C[CH]C(c2ccncc2)C1 + [H] (hydrogen atom), 96.4
- C-H: CC(C)(C)C1CC[C](c2ccncc2)C1 + [H] (hydrogen atom), 83.3
- C-H: CC(C)(C)C1CCC(c2[c]cncc2)C1 + [H] (hydrogen atom), 112.9
- C-H: CC(C)(C)C1CCC(c2c[c]ncc2)C1 + [H] (hydrogen atom), 107.1
- C-H: CC(C)(C)C1[CH]C(c2ccncc2)CC1 + [H] (hydrogen atom), 95.9

CC(C)(C)C1CCCC1 (tert-butylcyclopentane):

- C-C: [CH3] (methyl radical) + C[C](C)C1CCCC1, 86.7
- C-C: C[C](C)C (tert-butyl radical) + [CH]1CCCC1, 81.6
- C-H: [CH2]C(C)(C)C1CCCC1 + [H] (hydrogen atom), 102.3
- C-H: CC(C)(C)[C]1CCCC1 + [H] (hydrogen atom), 94.2
- C-H: CC(C)(C)C1[CH]CCC1 + [H] (hydrogen atom), 95.7
- C-H: CC(C)(C)C1C[CH]CC1 + [H] (hydrogen atom), 96.2

CC(C)C1CCC(Br)C1:

- C-C: [CH3] (methyl radical) + C[CH]C1CCC(Br)C1, 88.5
- C-C: C[CH]C (isopropyl radical) + BrC1C[CH]CC1, 84.7
- C-Br: CC(C)C1C[CH]CC1 + [Br] (bromine atom), 69.3
- C-H: [CH2]C(C)C1CCC(Br)C1 + [H] (hydrogen atom), 101.8
- C-H: C[C](C)C1CCC(Br)C1 + [H] (hydrogen atom), 97.4
- C-H: CC(C)[C]1CCC(Br)C1 + [H] (hydrogen atom), 95.4
- C-H: CC(C)C1[CH]CC(Br)C1 + [H] (hydrogen atom), 97.1
- C-H: CC(C)C1C[CH]C(Br)C1 + [H] (hydrogen atom), 93.4
- C-H: CC(C)C1CC[C](Br)C1 + [H] (hydrogen atom), 95.8
- C-H: CC(C)C1[CH]C(Br)CC1 + [H] (hydrogen atom), 93.6

CC(C)C1CCC(C(=O)O)C1:

- C-C: [CH3] (methyl radical) + C[CH]C1CCC(C(=O)O)C1, 88.3
- C-C: C[CH]C (isopropyl radical) + O=C(O)C1C[CH]CC1, 84.9
- C-C: CC(C)C1C[CH]CC1 + O=[C]O, 89.6
- C-O: CC(C)C1CCC([C]=O)C1 + [OH] (hydroxyl radical), 109.1
- C-H: [CH2]C(C)C1CCC(C(=O)O)C1 + [H] (hydrogen atom), 101.8
- C-H: C[C](C)C1CCC(C(=O)O)C1 + [H] (hydrogen atom), 97.6
- C-H: CC(C)[C]1CCC(C(=O)O)C1 + [H] (hydrogen atom), 95.7
- C-H: CC(C)C1[CH]CC(C(=O)O)C1 + [H] (hydrogen atom), 97.8
- C-H: CC(C)C1C[CH]C(C(=O)O)C1 + [H] (hydrogen atom), 96.6
- C-H: CC(C)C1CC[C](C(=O)O)C1 + [H] (hydrogen atom), 88.2
- O-H: CC(C)C1CCC(C([O])=O)C1 + [H] (hydrogen atom), 108.9
- C-H: CC(C)C1[CH]C(C(=O)O)CC1 + [H] (hydrogen atom), 97.4